# Isomers, computed (gas phase, 298.15 K)

## C10H9NO4 (±0.2 kcal/mol)

| isomer | relative enthalpy (kcal/mol) |
| --- | --- |
| O=C[C@@H](/C=C\Oc1ccccc1)[N+](=O)[O-] | 0.0 |
| O=C[C@@H](/C=C/Oc1ccccc1)[N+](=O)[O-] | 0.8 |

## C19H35BrN2O (±0.3 kcal/mol)

| isomer | relative enthalpy (kcal/mol) |
| --- | --- |
| C[C@@H]1CC[C@@H]2CN[C@H]([C@@H](O)C3(Br)CCCCCC3)[C@H]2[C@@H]1N(C)C | 0.0 |
| C[C@@H]1CC[C@@H]2CN[C@@H]([C@@H](O)C3(Br)CCCCCC3)[C@H]2[C@@H]1N(C)C | 1.5 |
| C[C@@H]1CC[C@@H]2CN[C@H]([C@@H](O)C3(Br)CCCCCC3)[C@H]2[C@H]1N(C)C | 3.2 |
| C[C@@H]1CC[C@@H]2CN[C@H]([C@H](O)C3(Br)CCCCCC3)[C@H]2[C@@H]1N(C)C | 3.6 |

## C15H27NO3SSi (±0.3 kcal/mol)

| isomer | relative enthalpy (kcal/mol) |
| --- | --- |
| C#CCS[C@@H]1C[C@@H]([Si](C)(C)CCOCC)C[C@@H](C(N)=O)O1 | 0.0 |
| C#CCS[C@@H]1C[C@H]([Si](C)(C)CCOCC)C[C@@H](C(N)=O)O1 | 1.1 |
| C#CCS[C@@H]1C[C@H]([Si](C)(C)CCOCC)C[C@H](C(N)=O)O1 | 1.5 |
| C#CCS[C@@H]1C[C@@H]([Si](C)(C)CCOCC)C[C@H](C(N)=O)O1 | 3.2 |

## C13H17O2P (±0.3 kcal/mol)

| isomer | relative enthalpy (kcal/mol) |
| --- | --- |
| CP(C)[C@@H]1C(=O)OC[C@H]1Cc1ccccc1 | 0.0 |
| CP(C)[C@@H]1C(=O)OC[C@@H]1Cc1ccccc1 | 1.8 |

## C11H8ClF3O2 (±0.7 kcal/mol)

| isomer | relative enthalpy (kcal/mol) |
| --- | --- |
| O=C(/C=C/c1ccc(C(F)(F)F)cc1)OCCl | 0.0 |
| O=C(/C=C/OC(F)(F)F)Cc1ccc(Cl)cc1 | 11.0 |

## C8H14O3S (±0.2 kcal/mol)

| isomer | relative enthalpy (kcal/mol) |
| --- | --- |
| C[S@@](=O)[C@H]1CC[C@@H](CCO)C1=O | 0.0 |
| C[S@@](=O)[C@H]1CC[C@H](CCO)C1=O | 0.5 |
| C[S@@](=O)[C@@H]1CC[C@H](CCO)C1=O | 0.7 |
| C[S@@](=O)[C@@H]1CC[C@@H](CCO)C1=O | 1.0 |

## C16H25N3O4S (±0.3 kcal/mol)

| isomer | relative enthalpy (kcal/mol) |
| --- | --- |
| N#C[C@@]1(C(N)=O)C[C@](NO)(SC2CCCC2)CCC[C@H]1C(=O)CO | 0.0 |
| N#C[C@@]1(C(N)=O)C[C@@](NO)(SC2CCCC2)CCC[C@@H]1C(=O)CO | 1.1 |
| N#C[C@@]1(C(N)=O)C[C@@](NO)(SC2CCCC2)CCC[C@H]1C(=O)CO | 1.2 |
| N#C[C@@]1(C(N)=O)C[C@](NO)(SC2CCCC2)CCC[C@@H]1C(=O)CO | 3.4 |

## C8H11FO2 (±0.2 kcal/mol)

| isomer | relative enthalpy (kcal/mol) |
| --- | --- |
| CC(=O)O/C(=C\CF)C1CC1 | 0.0 |
| CC(=O)O/C(=C/CF)C1CC1 | 0.7 |